**Electron affinities of radicals, computed (gas phase, 298.15 K, ±3 kJ/mol)**

radical	anion	electron affinity (kJ/mol)
CC#C[C](C#N)Cc1ccncc1	CC#C[C-](C#N)Cc1ccncc1	194.9
CP(C)n1nc(OC(F)(F)F)nc1[NH]	CP(C)n1nc(OC(F)(F)F)nc1[NH-]	266.5
NC[C](n1nc(OCF)nc1S(=O)(=O)c1nnon1)S(N)(=O)=O	NC[C-](n1nc(OCF)nc1S(=O)(=O)c1nnon1)S(N)(=O)=O	328.8
[NH]S(=O)(=O)C(CN)n1nc(OCF)nc1S(=O)(=O)c1nnon1	[NH-]S(=O)(=O)C(CN)n1nc(OCF)nc1S(=O)(=O)c1nnon1	417.5